**Geometry (calculated, gas phase, Å, at the energy minimum)**

CC(=O)CNc1cccc(CO)c1, C10H13NO2

Rotational constants (GHz): 2.199, 0.314, 0.280

26
C10H13NO2
C -0.57 -3.47 -1.82
O -0.83 -3.69 -3.19
O -1.40 1.43 3.19
H 0.16 -4.24 -1.54
N -0.66 0.73 0.74
C -0.58 2.16 2.68
H 1.44 1.41 -0.80
H -1.23 0.22 1.40
C 1.07 -1.62 -2.28
H 1.50 -2.23 -3.06
H -1.41 -1.68 0.03
H 2.42 0.02 -2.57
H -1.38 -2.96 -3.50
H 0.00 2.72 0.70
C -0.12 3.45 3.31
H -1.46 -3.63 -1.21
C 0.03 1.83 1.33
H 1.09 1.61 1.52
C 1.58 -0.36 -2.00
H -0.34 3.43 4.38
C 1.03 0.43 -0.99
C -0.05 -0.04 -0.25
C -0.01 -2.10 -1.53
H 0.94 3.61 3.14
H -0.66 4.28 2.85
C -0.57 -1.31 -0.54

O=[N+]([O-])[C@]1(NO)[C@H]2C[C@H](F)SCS[C@H]2[C@H]1OCc1cnc[nH]1, C11H15FN4O4S2

Rotational constants (GHz): 0.393, 0.161, 0.143

37
C11H15FN4O4S2
H 4.75 0.42 -0.64
H -3.29 -0.28 -1.07
F 2.20 3.39 0.84
H 2.07 0.58 2.52
H -0.91 0.21 -0.87
H -1.05 -3.29 -1.29
H -0.24 -2.77 1.66
C -1.94 -1.77 -3.50
C -0.34 0.00 1.21
O -1.83 0.79 2.82
S 4.26 1.77 1.18
O -0.06 -1.66 -0.68
N -3.01 -0.66 -1.96
C -1.32 -2.27 -1.02
C 1.15 0.49 -0.28
C -0.16 -0.34 -0.29
H 0.13 -0.62 3.05
C 1.61 1.49 2.15
H 1.03 1.94 2.96
C 0.65 1.18 1.02
H -1.30 -2.43 -4.04
N -2.82 -0.93 -4.15
H 0.09 2.07 0.74
C 3.81 0.86 -0.31
H -1.95 -2.30 -0.13
S 2.64 -0.51 -0.15
H 3.03 3.04 2.63
H 3.46 1.55 -1.07
O -0.75 -2.08 2.12
C -2.03 -1.62 -2.14
N -1.73 0.45 1.65
H -4.21 0.46 -3.33
N 0.17 -0.98 2.10
C -3.44 -0.28 -3.19
H 1.26 1.15 -1.14
O -2.64 0.48 0.83
C 2.71 2.47 1.76

O=[N+]([O-])[C@]1(NO)[C@H]2C[C@H](F)SCS[C@@H]2[C@@H]1OCc1cnc[nH]1, C11H15FN4O4S2

Rotational constants (GHz): 0.424, 0.166, 0.136

37
C11H15FN4O4S2
C -2.19 -2.96 -3.09
H -4.31 -2.25 -0.86
C -2.13 -2.49 -0.94
H 1.18 3.07 0.16
H 1.82 2.62 -2.26
C 0.16 1.34 3.54
C 0.83 0.33 -0.69
H -0.92 1.82 0.52
O 2.74 -1.03 -0.39
C -3.41 -2.46 -1.42
O 1.91 1.66 -2.24
N 0.63 1.21 -1.79
C -0.45 0.92 0.90
S 0.52 3.07 3.17
N -1.35 -2.82 -2.03
H -0.23 1.31 4.56
O 1.47 -1.41 -2.10
N 1.78 -0.80 -1.08
H 2.75 2.27 0.26
S -1.09 0.53 2.53
C 1.09 0.99 0.67
H 2.37 3.90 2.06
C -1.53 -2.26 0.40
C -0.52 -0.20 -0.18
H -0.34 -2.82 -2.05
O -0.33 -1.49 0.30
C 1.77 2.34 0.72
H 1.10 0.78 3.52
C 1.98 2.89 2.12
H -1.83 -3.19 -4.08
H 0.27 0.66 -2.57
H 1.60 0.25 1.30
H -1.22 -3.19 0.87
H -1.35 -0.14 -0.89
H -2.26 -1.78 1.05
F 2.93 2.11 2.76
N -3.44 -2.76 -2.76

COC[C@H]1CC[C@H](C)C1, C8H16O

Rotational constants (GHz): 2.793, 0.968, 0.872

25
C8H16O
C 0.40 -0.84 -1.26
H -3.09 1.56 1.72
C 0.56 -1.22 -2.72
C -2.65 0.60 2.01
O -1.53 0.29 1.21
C 0.26 0.67 -1.02
H -0.93 2.25 1.01
H 0.61 -0.98 1.53
H -0.22 1.37 2.37
H 1.45 -0.74 -3.14
C 1.31 -0.43 0.91
H 1.37 1.72 0.53
C 1.59 -1.20 -0.37
H 2.21 -0.25 1.51
H 0.66 -2.30 -2.84
H -0.49 -1.33 -0.85
H 2.51 -0.84 -0.85
H -0.74 1.03 -1.24
C 0.65 0.90 0.46
H 0.96 1.19 -1.68
C -0.53 1.28 1.32
H -3.38 -0.19 1.86
H -2.38 0.64 3.06
H -0.30 -0.90 -3.31
H 1.70 -2.27 -0.22

CC(=O)CC[C@H](O)[C@H](O)CF, C7H13FO3

Rotational constants (GHz): 1.700, 0.587, 0.565

24
C7H13FO3
H -2.67 -2.01 2.27
O 2.23 -0.08 -0.61
C -1.77 -1.47 2.53
H 0.65 -0.61 1.31
H 0.75 2.00 -1.32
C 0.17 1.38 0.62
H -1.66 0.68 -0.90
H 0.21 -0.28 -3.28
H 0.39 -0.98 -0.95
H 1.72 0.67 -3.13
C -1.44 -0.48 1.44
F 1.93 -1.32 -3.04
H 1.13 1.79 0.92
H 2.78 -0.76 -1.02
O -1.06 1.14 -1.50
C -0.09 0.17 1.51
C 1.16 -0.19 -2.76
H 0.08 0.45 2.56
C 0.21 1.16 -0.89
H -0.59 2.15 0.81
H -1.92 -0.93 3.46
O -2.25 -0.23 0.56
C 0.97 -0.11 -1.27
H -0.93 -2.15 2.68

CC(=O)CC[C@H](O)[C@@H](O)CF, C7H13FO3

Rotational constants (GHz): 1.824, 0.644, 0.582

24
C7H13FO3
F 1.09 -2.64 -2.64
O -1.46 0.39 1.82
H 1.19 0.85 3.49
C -0.26 0.56 1.93
C -0.16 1.56 -0.44
C 0.49 0.09 3.14
H 0.91 2.19 1.31
H -0.21 -0.18 3.93
C 0.56 1.26 0.87
H -0.80 0.73 -2.30
H 1.07 -0.78 2.85
O 0.40 -1.50 -0.14
H 0.11 -1.09 -3.45
H -0.52 -1.74 0.02
C -0.63 0.37 -1.28
H -1.98 0.08 0.09
H 0.53 2.14 -1.06
H -0.85 -2.16 -2.40
O -1.86 -0.18 -0.84
H -1.03 2.19 -0.25
C 0.11 -1.67 -2.53
C 0.40 -0.77 -1.35
H 1.46 0.66 0.71
H 1.41 -0.36 -1.46